# Geometry of CCc1cnc(N)cn1, C6H9N3 (computed, isolated molecules, Å, at the energy minimum)

Rotational constants (GHz): 4.661, 1.013, 0.889

18
CCc1cnc(N)cn1 C6H9N3
C -2.778 0.299 -0.527
C -1.696 1.199 0.064
C -0.363 0.513 0.107
C 0.703 0.898 -0.691
N 1.891 0.281 -0.678
C 2.008 -0.751 0.148
N 3.199 -1.449 0.137
C 0.935 -1.151 0.964
N -0.230 -0.529 0.947
H -2.851 -0.622 0.048
H -3.748 0.793 -0.513
H -2.542 0.038 -1.558
H -1.608 2.117 -0.518
H -1.972 1.482 1.081
H 0.609 1.740 -1.364
H 3.961 -0.935 -0.272
H 3.439 -1.927 0.987
H 1.041 -1.994 1.638